Tautomeric equilibria (computed, gas phase, 298.15 K, ±3 kJ/mol):

tautomer A,tautomer B,ΔH (A to B) (kJ/mol),ΔG (A to B) (kJ/mol)
CC(=O)NCCCCCCl,CC(O)=NCCCCCCl,64.3,64.6
CC(=O)NCCCCCCl,C=C(O)NCCCCCCl,108.4,108.3
CC(=O)OCC(=O)Nc1cccc([N+](=O)[O-])c1,C=C(O)OCC(=O)Nc1cccc([N+](=O)[O-])c1,109.5,108.4
CC(=O)OCC(=O)Nc1cccc([N+](=O)[O-])c1,C=C(O)OC=C(O)Nc1cccc([N+](=O)[O-])c1,212.8,212.5
CC(=O)OCC(=O)Nc1cccc([N+](=O)[O-])c1,CC(=O)OCC(O)=Nc1cccc([N+](=O)[O-])c1,47.8,49.0
CC(=O)OCC(=O)Nc1cccc([N+](=O)[O-])c1,CC(=O)OC=C(O)Nc1cccc([N+](=O)[O-])c1,103.9,103.9
CC(=O)NC1(NC(C)=O)CCCC(Cl)C1,C=C(O)NC1(N=C(C)O)CCCC(Cl)C1,152.5,159.8
CC(=O)NC1(NC(C)=O)CCCC(Cl)C1,C=C(O)NC1(NC(=C)O)CCCC(Cl)C1,195.3,206.1
CC(=O)NC1(NC(C)=O)CCCC(Cl)C1,C=C(O)NC1(NC(C)=O)CCCC(Cl)C1,107.2,109.3
CC(=O)NC1(NC(C)=O)CCCC(Cl)C1,CC(O)=NC1(N=C(C)O)CCCC(Cl)C1,104.3,110.2